Geometry, computed (gas phase, Å, at the energy minimum)

**C#CCCc1nc(Br)ns1, C6H5BrN2S**

Rotational constants (GHz): 1.596, 0.412, 0.384

15
C6H5BrN2S
C -0.0882 1.3900 -2.4874
C -0.6661 0.5572 -1.8359
C -1.3089 -0.4691 -1.0190
C -0.2794 -1.3236 -0.2648
C 0.4961 -0.4979 0.7061
N -0.0409 0.0773 1.7561
C 0.9388 0.7755 2.3906
Br 0.5104 1.7221 3.9423
N 2.1644 0.7902 1.9350
S 2.1603 -0.1369 0.5714
H 0.4042 2.1338 -3.0631
H -1.9745 0.0018 -0.2960
H -1.9139 -1.1166 -1.6532
H 0.3976 -1.8004 -0.9723
H -0.7999 -2.1035 0.2902

**CP(C)/C=C(\CCO)C1CC1, C9H17OP**

Rotational constants (GHz): 1.085, 0.683, 0.484

28
C9H17OP
C -2.9954 -0.2888 -0.6777
P -1.6945 0.9879 -0.9369
C -1.6442 0.9478 -2.7749
C -0.2050 -0.0149 -0.6358
C 0.6392 0.1248 0.4017
C 0.3655 1.0479 1.5576
C -0.1759 0.2700 2.7565
O -1.3797 -0.4112 2.4510
C 1.8956 -0.6640 0.5242
C 2.5518 -1.3313 -0.6444
C 3.1666 -0.0904 -0.0585
H -2.7403 -1.2362 -1.1551
H -3.1454 -0.4445 0.3894
H -3.9312 0.0776 -1.1002
H -1.5474 -0.0700 -3.1573
H -0.8037 1.5423 -3.1299
H -2.5603 1.3866 -3.1691
H 0.0353 -0.7593 -1.3928
H 1.2902 1.5482 1.8559
H -0.3664 1.8030 1.2730
H -0.4138 0.9574 3.5654
H 0.5777 -0.4329 3.1259
H -1.2218 -0.9176 1.6488
H 2.0262 -1.1564 1.4803
H 3.0469 -2.2735 -0.4678
H 2.0843 -1.2390 -1.6123
H 3.0677 0.8218 -0.6282
H 4.0781 -0.1851 0.5113

**CSC[C@@H](CO)c1cc(F)cc(OCc2ccncc2)c1, C16H18FNO2S**

Rotational constants (GHz): 0.283, 0.223, 0.151

39
C16H18FNO2S
C 4.2061 2.1234 -0.0356
S 2.8385 2.0673 1.1359
C 1.6354 1.1247 0.1668
C 2.0038 -0.3262 -0.1697
C 2.2963 -1.1799 1.0703
O 3.5796 -0.9514 1.6135
C 0.8856 -0.9323 -0.9842
C 1.0919 -1.2901 -2.3104
C 0.0306 -1.8284 -3.0221
F 0.2287 -2.1720 -4.3042
C -1.2189 -2.0235 -2.4779
C -1.4130 -1.6611 -1.1447
O -2.6719 -1.8703 -0.6653
C -2.9298 -1.4887 0.6734
C -2.9350 0.0047 0.8784
C -3.2148 0.8797 -0.1638
C -3.2134 2.2458 0.0911
N -2.9616 2.7819 1.2879
C -2.6997 1.9310 2.2826
C -2.6709 0.5499 2.1299
C -0.3713 -1.1212 -0.3993
H 4.9634 2.7738 0.3949
H 3.8719 2.5461 -0.9811
H 4.6329 1.1359 -0.1931
H 1.4289 1.6780 -0.7508
H 0.7233 1.1459 0.7671
H 2.9082 -0.3349 -0.7814
H 2.2667 -2.2322 0.7926
H 1.5162 -1.0139 1.8239
H 3.5993 -0.0303 1.9010
H 2.0496 -1.1563 -2.7920
H -2.0250 -2.4425 -3.0601
H -2.2152 -1.9626 1.3514
H -3.9167 -1.8947 0.8894
H -3.4159 0.5068 -1.1578
H -3.4229 2.9459 -0.7070
H -2.4958 2.3767 3.2476
H -2.4395 -0.0832 2.9771
H -0.5258 -0.8216 0.6255

**C=C(C)C(=O)CCC(=O)Oc1ccccc1, C13H14O3**

Rotational constants (GHz): 1.318, 0.244, 0.219

30
C13H14O3
C -0.5894 3.3180 -3.0363
C -0.5011 1.9842 -2.9791
C -0.0049 1.1457 -4.1156
C -0.8944 1.2393 -1.7506
O -0.7945 0.0266 -1.7216
C -1.4182 1.9948 -0.5443
C -1.7529 1.0438 0.5880
C -0.5142 0.3476 1.0835
O 0.5985 0.7912 1.0223
O -0.8294 -0.8426 1.6520
C 0.2311 -1.6374 2.0828
C 0.3167 -1.9336 3.4315
C 1.3237 -2.7878 3.8705
C 2.2275 -3.3271 2.9629
C 2.1226 -3.0155 1.6102
C 1.1188 -2.1678 1.1594
H -0.3002 3.8540 -3.9296
H -0.9429 3.9064 -2.2028
H -0.7603 0.4212 -4.4153
H 0.2519 1.7694 -4.9686
H 0.8715 0.5752 -3.8122
H -0.6583 2.7087 -0.2251
H -2.2995 2.5677 -0.8356
H -2.1773 1.5938 1.4295
H -2.4771 0.2934 0.2823
H -0.3977 -1.5030 4.1178
H 1.3992 -3.0287 4.9211
H 3.0095 -3.9887 3.3063
H 2.8229 -3.4352 0.9022
H 1.0182 -1.9136 0.1142

**CCNC(=O)NC(F)F, C4H8F2N2O**

Rotational constants (GHz): 4.301, 0.699, 0.684

17
C4H8F2N2O
C -0.8168 -0.0709 -2.4680
C 0.4591 0.4686 -1.8442
N 0.7725 -0.1440 -0.5626
C 0.0907 0.2540 0.5482
O -0.6660 1.2030 0.5745
N 0.3407 -0.5359 1.6687
C -0.1365 -0.1155 2.9197
F 0.8403 0.5004 3.6415
F -0.4992 -1.1940 3.6544
H -1.0130 0.4239 -3.4183
H -1.6611 0.1083 -1.8056
H -0.7380 -1.1420 -2.6531
H 1.3131 0.3060 -2.4996
H 0.3709 1.5377 -1.6698
H 1.1271 -1.0842 -0.5741
H 1.1885 -1.0781 1.6909
H -0.9722 0.5627 2.7976

**O/N=C(/Cc1ccco1)c1cccs1, C10H9NO2S**

Rotational constants (GHz): 1.015, 0.448, 0.354

23
C10H9NO2S
O 1.6658 -2.3501 -1.9436
N 1.4991 -2.1854 -0.5652
C 0.4873 -1.4411 -0.2872
C 0.2782 -1.2307 1.1910
C 0.5495 0.1752 1.6088
C 1.5681 1.0381 1.3708
C 1.2301 2.2569 2.0438
C 0.0328 2.0392 2.6363
O -0.4017 0.7733 2.3818
C -0.4350 -0.7984 -1.2142
C -1.4995 -0.0088 -0.8272
C -2.2367 0.5070 -1.9154
C -1.7236 0.1044 -3.1186
S -0.3546 -0.8935 -2.9385
H 2.4339 -2.9232 -1.9924
H 0.9380 -1.9219 1.7131
H -0.7476 -1.4793 1.4631
H 2.4445 0.8311 0.7821
H 1.8012 3.1671 2.0789
H -0.6134 2.6430 3.2451
H -1.7322 0.2050 0.2047
H -3.1003 1.1447 -1.8127
H -2.0841 0.3472 -4.1046